Calculated bond lengths and angles (isolated molecules, atoms numbered as in the SMILES, hydrogens last):

[SiH3][C@@H]1N[C@H]1c1ccco1:

bond,length (Å)
Si1-C2,1.859
C2-N3,1.490
N3-C4,1.465
C4-C5,1.465
C5:C6,1.357
C6:C7,1.433
C7:C8,1.353
C8:O9,1.364
C4-C2,1.493
O9:C5,1.363

angle,value (degrees)
Si1-C2-N3,114.0
Si1-C2-C4,120.6
N3-C2-C4,58.8
C2-N3-C4,60.7
N3-C4-C5,119.7
N3-C4-C2,60.5
C5-C4-C2,120.0
C4-C5-C6,132.7
C4-C5-O9,117.1
C6-C5-O9,110.2
C5-C6-C7,106.3
C6-C7-C8,106.1
C7-C8-O9,110.5
C8-O9-C5,106.8

CCN(CO)[C@@H](C(C)C)[C@@H]1CC[C@@H](F)NC1:

bond,length (Å)
C1-C2,1.519
C2-N3,1.460
N3-C4,1.448
C4-O5,1.408
N3-C6,1.466
C6-C7,1.560
C7-C8,1.529
C7-C9,1.529
C6-C10,1.546
C10-C11,1.536
C11-C12,1.524
C12-C13,1.509
C13-F14,1.417
C13-N15,1.422
N15-C16,1.472
C16-C10,1.534

angle,value (degrees)
C1-C2-N3,112.6
C2-N3-C4,112.4
C2-N3-C6,112.8
C4-N3-C6,116.6
N3-C4-O5,112.6
N3-C6-C7,115.7
N3-C6-C10,114.7
C7-C6-C10,113.9
C6-C7-C8,109.4
C6-C7-C9,117.2
C8-C7-C9,108.5
C6-C10-C11,112.2
C6-C10-C16,119.4
C11-C10-C16,107.7

CCN(CO)[C@@H](C(C)C)[C@H]1CC[C@H](F)NC1:

bond,length (Å)
C1-C2,1.519
C2-N3,1.460
N3-C4,1.434
C4-O5,1.424
N3-C6,1.472
C6-C7,1.542
C7-C8,1.527
C7-C9,1.525
C6-C10,1.539
C10-C11,1.528
C11-C12,1.529
C12-C13,1.513
C13-F14,1.381
C13-N15,1.440
N15-C16,1.463
C16-C10,1.531

angle,value (degrees)
C1-C2-N3,113.0
C2-N3-C4,114.4
C2-N3-C6,115.8
C4-N3-C6,118.6
N3-C4-O5,112.4
N3-C6-C7,115.5
N3-C6-C10,111.2
C7-C6-C10,113.4
C6-C7-C8,111.4
C6-C7-C9,111.0
C8-C7-C9,109.5
C6-C10-C11,115.0
C6-C10-C16,111.1
C11-C10-C16,109.6

Nc1ccnc(OC(=O)c2cnnnc2)n1:

bond,length (Å)
N1-C2,1.355
C2:C3,1.406
C3:C4,1.374
C4:N5,1.347
N5:C6,1.311
C6-O7,1.390
O7-C8,1.350
C8=O9,1.198
C8-C10,1.486
C10:C11,1.383
C11:N12,1.334
N12:N13,1.325
N13:N14,1.321
N14:C15,1.337
C6:N16,1.319
N16:C2,1.336
C15:C10,1.382

angle,value (degrees)
N1-C2-C3,122.3
N1-C2-N16,116.7
C3-C2-N16,121.0
C2-C3-C4,116.7
C3-C4-N5,123.1
C4-N5-C6,113.5
N5-C6-O7,115.1
N5-C6-N16,130.4
O7-C6-N16,114.5
C6-O7-C8,115.0
O7-C8-O9,124.8
O7-C8-C10,111.1
O9-C8-C10,124.1
C8-C10-C11,120.1

C[C@@H](F)c1c(NO)cnc(C(=O)O)c1/C=N\O:

bond,length (Å)
C1-C2,1.511
C2-F3,1.410
C2-C4,1.507
C4:C5,1.404
C5-N6,1.401
N6-O7,1.417
C5:C8,1.397
C8:N9,1.326
N9:C10,1.331
C10-C11,1.491
C11=O12,1.208
C11-O13,1.338
C10:C14,1.402
C14-C15,1.487
C15=N16,1.276
N16-O17,1.406
C14:C4,1.397

angle,value (degrees)
C1-C2-F3,108.4
C1-C2-C4,114.1
F3-C2-C4,108.1
C2-C4-C5,120.8
C2-C4-C14,121.2
C5-C4-C14,118.0
C4-C5-N6,120.0
C4-C5-C8,118.7
N6-C5-C8,121.2
C5-N6-O7,112.1
C5-C8-N9,123.1
C8-N9-C10,118.5
N9-C10-C11,116.7
N9-C10-C14,123.2

[SiH3][C@@H]1C=CC2=CC=C[C@@H]21:

bond,length (Å)
Si1-C2,1.882
C2-C3,1.513
C3=C4,1.350
C4-C5,1.450
C5=C6,1.352
C6-C7,1.465
C7=C8,1.353
C8-C9,1.499
C9-C2,1.555
C9-C5,1.503

angle,value (degrees)
Si1-C2-C3,110.1
Si1-C2-C9,110.8
C3-C2-C9,101.4
C2-C3-C4,112.3
C3-C4-C5,108.4
C4-C5-C6,139.4
C4-C5-C9,108.0
C6-C5-C9,110.0
C5-C6-C7,107.7
C6-C7-C8,110.5
C7-C8-C9,108.3
C8-C9-C2,127.8
C8-C9-C5,103.1
C2-C9-C5,102.2